# Calculated geometry (isolated molecules, Å, at the energy minimum)

15
C6H6O3
C 1.5618 0.5414 -1.1384
H 0.8535 1.0565 -1.7972
C 0.3967 1.5038 0.6621
H 0.5869 1.7459 1.7056
C -0.4013 0.2635 0.5071
C -0.9847 -1.8249 -0.0566
C -1.9011 -1.2867 0.7878
O 1.1209 -0.8017 -0.9877
H -2.8133 -1.6656 1.2081
O -1.5697 -0.0132 1.1467
H -0.0625 2.3712 0.1779
C -0.0095 -0.7966 -0.2330
H -1.0022 -2.8076 -0.4909
H 2.5544 0.4926 -1.5689
O 1.6701 1.2214 0.0772

Structure: c1cc2c(o1)COCO2

15
C6H7NO
N 0.1772 -0.0104 1.6636
H 1.8142 1.0924 -0.5537
C 1.4799 -0.3849 1.0366
H -3.3293 0.4521 -1.0483
H 1.9707 -0.5800 -1.0911
H -1.1248 0.4464 -2.6393
H 2.3004 0.0721 1.5824
O -1.9965 0.1726 0.5289
C 1.4036 0.0863 -0.4438
C -1.1567 0.3277 -1.5705
H 1.6001 -1.4702 1.0555
H -0.1039 -0.6541 2.3898
C -0.0823 0.0792 -0.6535
C -0.6662 0.0140 0.5574
C -2.2864 0.3567 -0.8139

Structure: c1cc2c(o1)NCC2

26
C11H12N2S
C 0.1817 0.5097 1.8887
S -1.9408 -2.1830 0.2920
H -0.7289 0.0018 2.1578
N 1.5952 2.2599 1.7993
H 1.2369 -2.0390 1.1462
H 0.8426 -0.6016 -2.8371
C 0.6677 -1.3647 -0.8211
H 3.0862 1.3313 0.6786
H 0.9334 -2.3201 -1.2768
H -4.1407 -1.1376 0.4890
C 1.4896 -1.2157 0.4751
C 2.1188 1.2291 1.1427
H 2.5471 -1.3234 0.2269
C -0.8045 -1.2398 -0.5734
C 0.8834 -0.1999 -1.8252
C -1.3298 -0.0478 -0.9741
N 0.4152 1.7937 2.2404
H 1.8581 0.2693 -1.6919
C -3.1494 -0.9687 0.1028
H -0.1705 2.3944 2.7884
H -0.6074 1.2305 -2.5793
H -3.3002 0.9792 -0.8121
C 1.2790 0.0951 1.1613
C -2.6889 0.1178 -0.5896
H 0.0073 1.6272 -0.9766
C -0.2811 0.8024 -1.6317

Structure: c1cc2c(s1)[C@H](Cc1cn[nH]c1)CC2

23
C9H11NOS
H 1.2988 0.4114 3.0408
C 0.5660 0.5253 -0.7639
C 1.2036 0.7536 2.0129
C -1.2558 -0.8243 -0.9614
C -2.3116 -1.7007 -1.3211
N 0.1356 -0.8347 -1.1540
H 0.4292 -1.0845 -2.0875
C -1.6471 0.2079 -0.1568
H 2.6403 0.0477 -1.0308
S -3.3048 0.1033 0.2437
C -0.4480 0.9444 0.3326
C 2.1937 0.0630 1.0961
H -0.5359 2.0348 0.3747
H -4.4559 -1.7458 -0.8452
H 3.2124 0.2385 1.4446
C 2.0174 0.5931 -0.3200
H 2.0028 -1.0101 1.1246
C -3.4834 -1.2959 -0.7371
H -2.2262 -2.5668 -1.9579
H 0.3971 1.2110 -1.6028
H 1.3610 1.8412 1.9953
O -0.1260 0.4493 1.6260
H 2.3369 1.6383 -0.3529

Structure: c1cc2c(s1)[C@H]1OCCC[C@H]1N2

23
C9H11NOS
H 0.0417 0.3319 -1.5240
C -0.3805 0.3977 0.5978
O -0.9561 -1.3594 -0.9560
C -2.1866 -0.7052 -1.2611
H -1.4356 1.9388 -0.4468
H 0.9060 1.3577 1.9378
S 2.6405 -1.7551 -0.9223
N 0.8693 1.0835 0.9658
H -3.5932 0.6947 -0.4583
H 4.8068 -1.3372 0.1112
H -2.0527 -0.1049 -2.1698
H -2.9007 -1.4966 -1.4742
C 0.0020 -0.3710 -0.6749
H -0.6057 -0.3813 1.3397
C 1.8588 0.1401 0.5984
C 1.3853 -0.7781 -0.3017
H 3.8182 0.6290 1.5419
C -1.6311 1.2008 0.3340
C -2.6879 0.1850 -0.1252
C 3.2497 0.0258 0.8517
H -1.9752 1.7353 1.2203
C 3.7902 -0.9818 0.0964
H -2.9631 -0.4496 0.7194

Structure: c1cc2c(s1)[C@H]1OCCC[C@@H]1N2

19
C8H10S
H 0.1299 2.2682 1.9217
H 2.0929 -0.1208 -1.0672
H 2.2161 1.6076 0.8096
C 0.1115 -0.7337 -0.5557
C -1.4097 -2.1859 -1.5441
S -2.4165 -1.1126 -0.6637
C 1.2737 1.2645 0.3821
C -1.1893 0.9794 0.8070
H -1.9368 0.8063 1.5824
C 1.4425 -0.1406 -0.1912
H 1.0148 1.9549 -0.4251
H 0.7088 -2.4193 -1.8684
H -1.5319 1.8396 0.2252
C 0.1688 1.2940 1.4339
H -1.8425 -2.9862 -2.1195
C -1.0652 -0.2186 -0.0850
H 0.3900 0.5530 2.2064
C -0.0919 -1.8696 -1.3957
H 1.9348 -0.7804 0.5473

Structure: c1cc2c(s1)CCCC2